Computed geometry (gas phase, Å, at the energy minimum)

**CN(C)c1nnc(S(C)(=O)=O)cc1CSC1CCC1, C12H19N3O2S2**

38
CN(C)c1nnc(S(C)(=O)=O)cc1CSC1CCC1 C12H19N3O2S2
C 3.070 0.145 2.275
N 2.690 0.278 0.876
C 3.777 0.849 0.086
C 1.428 0.811 0.635
N 0.791 1.335 1.686
N -0.421 1.866 1.537
C -0.961 1.886 0.335
S -2.541 2.692 0.198
C -3.337 2.290 1.717
O -2.328 4.106 0.156
O -3.232 2.040 -0.878
C -0.398 1.292 -0.794
C 0.832 0.699 -0.650
C 1.446 -0.136 -1.745
S 0.247 -1.097 -2.696
C -0.355 -2.197 -1.409
C -1.466 -1.765 -0.422
C -2.054 -3.186 -0.562
C -1.289 -3.322 -1.897
H 2.288 -0.368 2.824
H 3.987 -0.440 2.312
H 3.242 1.114 2.752
H 4.617 0.157 0.080
H 4.109 1.802 0.512
H 3.467 1.025 -0.938
H -2.730 2.659 2.537
H -4.298 2.797 1.675
H -3.469 1.214 1.772
H -0.956 1.228 -1.717
H 1.961 0.489 -2.477
H 2.180 -0.814 -1.311
H 0.501 -2.612 -0.875
H -1.159 -1.423 0.565
H -2.118 -1.021 -0.879
H -3.136 -3.281 -0.591
H -1.654 -3.861 0.193
H -0.835 -4.275 -2.152
H -1.899 -2.975 -2.732

Rotational constants (GHz): 0.341, 0.264, 0.185

**CN(C)c1nnc2c(n1)CCC2, C8H12N4**

24
CN(C)c1nnc2c(n1)CCC2 C8H12N4
C -0.993 -2.258 -1.981
N -0.047 -2.247 -0.884
C 0.205 -3.516 -0.229
C 0.156 -1.096 -0.186
N 0.800 -1.208 0.990
N 1.093 -0.099 1.674
C 0.709 1.052 1.165
C -0.003 1.122 -0.040
N -0.302 0.057 -0.743
C -0.342 2.545 -0.366
C -0.134 3.258 0.987
C 0.919 2.419 1.745
H -0.779 -3.120 -2.608
H -2.027 -2.330 -1.629
H -0.893 -1.353 -2.567
H 1.150 -3.480 0.300
H -0.580 -3.764 0.492
H 0.241 -4.290 -0.992
H 0.360 2.911 -1.119
H -1.346 2.651 -0.772
H 0.164 4.297 0.869
H -1.070 3.241 1.544
H 1.930 2.768 1.526
H 0.788 2.441 2.825

Rotational constants (GHz): 2.394, 0.615, 0.500

**CN(C)c1nnc2ccccc2n1, C9H10N4**

23
CN(C)c1nnc2ccccc2n1 C9H10N4
C 0.055 0.885 -2.976
N -1.006 0.662 -2.015
C -2.319 0.375 -2.563
C -0.667 0.251 -0.766
N -1.732 -0.129 0.036
N -1.499 -0.483 1.252
C -0.217 -0.475 1.717
C 0.022 -0.861 3.055
C 1.307 -0.869 3.530
C 2.380 -0.497 2.682
C 2.165 -0.123 1.381
C 0.845 -0.104 0.870
N 0.605 0.256 -0.410
H -0.345 1.478 -3.794
H 0.442 -0.056 -3.376
H 0.875 1.417 -2.506
H -3.071 0.455 -1.789
H -2.526 1.098 -3.349
H -2.363 -0.630 -2.992
H -0.824 -1.140 3.667
H 1.510 -1.160 4.550
H 3.388 -0.512 3.072
H 2.975 0.162 0.725

Rotational constants (GHz): 2.189, 0.528, 0.428